Enthalpies of isomers of C11H22O2S2 (computed, gas phase, 298.15 K, ±0.03 eV):

isomer: ΔH relative to the lowest isomer listed (eV)
CSCS(=O)(=O)[C@@H]1[C@H](C)C[C@@H](C)C[C@H]1C: 0.000
CC(C)[C@H]([C@H]1CCCSCC1)S(C)(=O)=O: 0.418